Geometry and vibrations (calculated, gas phase, Å, at the energy minimum)

CC(C)[C@H]1CC[C@H](NN)N1, C7H17N3

27
CC(C)[C@H]1CC[C@H](NN)N1
C 1.3734 -0.9782 0.6209
C 1.8957 -0.8440 2.0465
H -0.3174 3.1243 -0.5511
C -0.6129 2.1614 -0.1417
N -2.9044 -0.1062 -2.0376
N -2.4573 0.9579 -1.2020
H 1.1001 -1.0583 2.7629
H -0.7862 1.5326 -2.2488
H 0.5573 -0.0812 -1.6226
H 2.7036 -1.5526 2.2268
H -2.7270 0.7112 -0.2577
H 2.2734 0.1567 2.2506
H -1.4697 2.3389 0.5103
H 0.1674 -2.7235 1.0135
H 1.8107 -3.0943 0.4915
H -3.0531 0.2789 -2.9605
H 0.5378 1.7309 1.6746
C 0.5121 1.4596 0.6204
C 0.9685 -2.4200 0.3368
C -1.0207 1.1665 -1.2486
H 0.6064 -2.5421 -0.6814
H 2.1782 -0.6948 -0.0694
C 0.2162 -0.0219 0.3762
H -0.6189 -0.3270 1.0201
H 1.4864 1.6990 0.1847
H -2.1649 -0.8024 -2.0984
N -0.2549 -0.0710 -1.0157

Harmonic vibrations (cm^-1): 42, 85, 120, 142, 192, 218, 248, 266, 324, 361, 398, 422, 427, 471, 562, 598, 683, 790, 805, 872, 878, 911, 932, 939, 970, 977, 989, 992, 1030, 1082, 1101, 1127, 1149, 1176, 1180, 1207, 1230, 1251, 1296, 1308, 1311, 1333, 1344, 1352, 1361, 1384, 1406, 1408, 1423, 1460, 1490, 1495, 1497, 1506, 1512, 1516, 1520, 1669, 2981, 2996, 3028, 3030, 3033, 3055, 3060, 3100, 3103, 3105, 3120, 3121, 3130, 3430, 3496, 3508, 3559
Zero-point energy: 156.7 kcal/mol
Entropy at 298.15 K (vibrations below 60 cm^-1 counted as 60): 426.7 J/(mol K)
Rotational constants (GHz): 2.211, 0.823, 0.652

CC(C)[C@H]1CC[C@H](OC(=O)c2nccnn2)C[C@@]1(Cl)OC(F)(F)F, C14H17ClF3N3O3

41
CC(C)[C@H]1CC[C@H](OC(=O)c2nccnn2)C[C@@]1(Cl)OC(F)(F)F
C -0.7266 0.8115 -1.5597
C 1.1647 0.2921 2.8618
H -1.9403 -0.8701 -1.3823
H -0.1292 -2.5701 -1.2437
H 1.0051 -0.5890 -3.8769
H 0.7131 -2.3027 -3.5624
H -0.4582 2.1703 0.1046
Cl -2.1145 1.7425 -2.2456
H 0.7509 -1.8418 0.9702
C 0.3079 0.2314 0.6747
H 1.5744 -0.1865 7.2877
H 1.0697 -1.3075 -1.4343
C 1.1980 0.4063 6.4646
O 2.1839 -0.2492 2.5288
N 0.2229 1.8712 4.4330
F 1.8515 2.3161 -0.9660
N 1.4199 -0.0339 5.2392
H -1.6624 -3.1092 -2.9352
O 0.4603 1.1555 -2.2682
C -0.9590 -0.6797 -1.8282
H 1.3360 0.4540 0.3969
C 1.1073 2.3256 -2.0773
C 0.0665 -1.5141 -1.0572
C -0.6772 1.1184 -0.0675
H -2.1034 -2.5168 -4.5317
C -1.0552 -1.0592 -3.3217
C -2.0170 -2.2337 -3.4831
C 0.2812 -1.3930 -3.9812
N 0.0315 2.3210 5.6731
F 1.9241 2.4890 -3.1037
C 0.5066 1.5989 6.6790
O 0.1356 0.5787 2.0653
F 0.3058 3.3792 -1.9983
H -3.0122 -1.9839 -3.1157
C 0.9040 0.7405 4.2775
H -0.9723 -1.4685 0.8391
H -1.6761 0.9292 0.3254
C 0.0184 -1.2353 0.4400
H -1.4861 -0.2057 -3.8471
H 0.1230 -1.5698 -5.0448
H 0.3273 1.9885 7.6706

Harmonic vibrations (cm^-1): 16, 23, 37, 48, 52, 59, 85, 91, 113, 143, 157, 172, 188, 195, 220, 234, 244, 260, 277, 283, 311, 329, 352, 362, 376, 384, 409, 443, 458, 484, 488, 506, 555, 555, 579, 626, 632, 636, 721, 744, 750, 755, 823, 830, 836, 859, 886, 894, 902, 927, 940, 963, 976, 983, 1003, 1010, 1023, 1040, 1062, 1070, 1072, 1098, 1105, 1130, 1160, 1174, 1178, 1187, 1206, 1210, 1214, 1229, 1254, 1272, 1282, 1308, 1324, 1335, 1343, 1349, 1360, 1373, 1389, 1394, 1404, 1406, 1409, 1422, 1426, 1461, 1491, 1493, 1498, 1506, 1510, 1515, 1521, 1574, 1592, 1801, 3027, 3029, 3036, 3041, 3053, 3062, 3076, 3098, 3102, 3106, 3109, 3114, 3117, 3135, 3142, 3185, 3209
Zero-point energy: 197.3 kcal/mol
Entropy at 298.15 K (vibrations below 60 cm^-1 counted as 60): 659.4 J/(mol K)
Rotational constants (GHz): 0.393, 0.112, 0.102

CC(C)[C@H]1CC[C@H]([P@@](C)CC#N)C1, C11H20NP

33
CC(C)[C@H]1CC[C@H]([P@@](C)CC#N)C1
C -0.5451 -0.1057 -0.3380
C -0.2939 -3.7551 1.0505
H -0.4418 -1.0569 1.5929
H 1.5901 0.5883 1.5919
H -0.7724 -4.6926 0.7676
H 2.1268 3.2513 -1.1195
C 1.3901 -1.2588 0.5134
H -2.6832 -1.7517 -0.4540
C -2.3005 -2.5230 0.2132
H -0.1977 2.8619 -2.1973
H -0.7458 -0.4659 -1.3494
H -2.6348 -2.2881 1.2258
C -1.0825 4.4931 -1.2469
H -2.7540 -3.4712 -0.0756
H 2.7313 0.4681 0.2548
N -1.2909 5.6292 -1.1815
C 0.6571 0.8733 -0.3521
H -1.6988 2.5030 -1.3311
H 1.0618 0.9495 -1.3657
H 1.7308 -1.6863 -0.4350
H 0.7838 -3.8940 0.9790
C 1.7370 3.4689 -0.1235
H -0.4763 -2.8216 -0.8666
H 2.4863 3.1953 0.6182
H -1.4611 0.3685 0.0207
C -0.1378 -1.2862 0.5643
C -0.7791 -2.6121 0.1665
C 1.7149 0.2305 0.5655
C -0.7706 3.0725 -1.2922
H 1.8574 -1.8194 1.3214
P 0.1864 2.5537 0.2243
H -0.5405 -3.5573 2.0957
H 1.5527 4.5391 -0.0373

Harmonic vibrations (cm^-1): 10, 41, 62, 74, 103, 136, 168, 179, 201, 207, 232, 249, 260, 295, 314, 353, 361, 368, 433, 471, 475, 536, 591, 694, 718, 760, 794, 827, 871, 895, 902, 926, 930, 941, 954, 959, 967, 980, 993, 1023, 1097, 1099, 1117, 1134, 1174, 1183, 1203, 1217, 1232, 1251, 1272, 1294, 1301, 1315, 1327, 1343, 1351, 1352, 1361, 1402, 1406, 1422, 1452, 1472, 1476, 1489, 1493, 1495, 1501, 1507, 1512, 1519, 2291, 2991, 3005, 3015, 3020, 3025, 3026, 3028, 3030, 3032, 3046, 3075, 3098, 3099, 3103, 3104, 3110, 3114, 3115, 3118, 3131
Zero-point energy: 182.4 kcal/mol
Entropy at 298.15 K (vibrations below 60 cm^-1 counted as 60): 522.6 J/(mol K)
Rotational constants (GHz): 1.502, 0.308, 0.266

CC(C)[C@H]1CC[C@@H]([P@](C)CC#N)C1, C11H20NP

33
CC(C)[C@H]1CC[C@@H]([P@](C)CC#N)C1
H -1.2600 -2.6365 -3.4014
C -0.6566 -2.0095 -2.7451
H -2.3061 -2.0685 -0.5313
H 1.9658 1.9817 3.9320
H -0.7727 2.4468 0.9872
C 3.0962 -0.5840 1.8436
C -1.4912 -0.8768 -2.1559
C -0.2795 1.9563 0.1456
H -3.3027 -0.6735 -0.9494
C 0.6293 0.7777 0.5956
H -1.9094 -0.3021 -2.9892
C -0.6087 0.0896 -1.3618
H -3.2712 -2.0836 -1.9988
H 1.6509 0.9496 0.2488
H -0.2570 -2.6475 -1.9551
N 4.0390 -0.3504 1.2135
C -1.3018 1.3390 -0.8196
H 1.1916 2.9419 2.6755
H 0.3224 2.7128 -0.3567
H -0.6933 -0.9472 0.5291
H 0.1841 -1.6243 -3.3227
C 0.0616 -0.4695 -0.1041
H 2.6600 2.0198 2.2942
H 1.3878 -1.7091 2.2639
C 1.7328 2.0161 2.8683
H 0.8374 -1.2047 -0.3175
C -2.6581 -1.4501 -1.3579
H 2.1066 -0.9096 3.6562
C 1.8701 -0.7914 2.5990
H 0.1920 0.4216 -2.0340
H -1.6068 2.0290 -1.6062
P 0.6453 0.6079 2.4229
H -2.1977 1.0485 -0.2684

Harmonic vibrations (cm^-1): 12, 32, 41, 75, 93, 126, 161, 181, 200, 213, 230, 250, 271, 296, 316, 339, 350, 366, 441, 487, 506, 566, 593, 676, 718, 725, 787, 832, 851, 896, 904, 918, 927, 940, 951, 961, 969, 985, 1008, 1021, 1066, 1082, 1124, 1142, 1184, 1198, 1215, 1223, 1232, 1249, 1269, 1291, 1319, 1327, 1331, 1338, 1346, 1360, 1385, 1401, 1409, 1426, 1448, 1473, 1477, 1490, 1494, 1496, 1503, 1512, 1514, 1518, 2281, 2993, 3012, 3016, 3028, 3029, 3037, 3039, 3043, 3051, 3067, 3086, 3092, 3102, 3105, 3107, 3109, 3119, 3120, 3120, 3126
Zero-point energy: 182.6 kcal/mol
Entropy at 298.15 K (vibrations below 60 cm^-1 counted as 60): 522.9 J/(mol K)
Rotational constants (GHz): 1.118, 0.394, 0.343

CC(C)[C@H]1CC[C@@H]([P@@](C)CC#N)C1, C11H20NP

33
CC(C)[C@H]1CC[C@@H]([P@@](C)CC#N)C1
H -3.7200 1.2392 -1.0644
H -1.7291 -1.8292 -0.1766
H 2.0380 -1.8479 3.0312
H 0.7932 0.9835 -1.0867
C -3.4798 0.3086 -1.5830
C 0.7966 -0.2306 0.7372
N 2.2963 1.2181 3.7483
H -1.7707 -0.7399 -2.3305
H -1.4000 1.1752 -0.0130
P 2.4486 -1.0288 0.7704
C 2.4898 0.1750 3.2852
H 0.5373 -0.7449 -1.3582
H 3.7327 -1.4344 2.8069
H -0.4822 1.2577 -3.0298
C -1.5349 1.3424 -2.7634
H -4.0327 0.2987 -2.5223
H 3.4026 0.6480 -0.6806
H 0.8398 0.7021 1.3075
C -1.1973 0.2265 -0.5259
H -1.6846 2.3120 -2.2837
C 3.5222 0.4046 0.3743
H -2.4458 -0.7407 0.9993
H -3.8395 -0.5187 -0.9728
H -0.5095 -0.8787 2.3590
H -2.1151 1.3347 -3.6863
H 4.5659 0.1371 0.5372
C 0.3192 0.0903 -0.6820
C 2.7132 -1.0990 2.6184
C -1.5449 -0.9322 0.4197
H 3.2774 1.2824 0.9736
C -1.9790 0.2166 -1.8362
C -0.3079 -1.1399 1.3208
H 0.0005 -2.1880 1.3066

Harmonic vibrations (cm^-1): 15, 45, 55, 82, 91, 124, 142, 181, 198, 205, 232, 238, 275, 288, 322, 350, 363, 367, 435, 465, 500, 520, 593, 679, 722, 760, 793, 817, 855, 901, 903, 918, 930, 940, 951, 964, 971, 977, 995, 1039, 1079, 1086, 1143, 1153, 1187, 1198, 1205, 1224, 1229, 1251, 1279, 1291, 1298, 1326, 1330, 1342, 1348, 1356, 1360, 1402, 1405, 1421, 1448, 1473, 1477, 1490, 1493, 1495, 1501, 1512, 1515, 1519, 2282, 2989, 3001, 3009, 3026, 3027, 3029, 3029, 3032, 3042, 3068, 3086, 3097, 3098, 3102, 3109, 3115, 3117, 3120, 3120, 3127
Zero-point energy: 182.5 kcal/mol
Entropy at 298.15 K (vibrations below 60 cm^-1 counted as 60): 524.5 J/(mol K)
Rotational constants (GHz): 1.347, 0.336, 0.315

CC(C)[C@H]1CC[C@@H]1/C=C\c1cc[nH]c1C(N)=O, C14H20N2O

37
CC(C)[C@H]1CC[C@@H]1/C=C\c1cc[nH]c1C(N)=O
H -1.5539 -3.7596 -0.9440
C 0.2841 -2.0731 0.2518
C 3.5613 0.7228 0.9969
H 2.8536 -0.1597 -0.7174
C 1.0451 2.9445 2.2773
H -2.9784 -3.2165 -0.0555
H -3.0450 1.7829 -0.9692
C -2.5764 0.8940 -1.3865
C 1.3110 1.9015 0.2890
O 4.4029 0.6886 1.8837
H -1.3665 -1.4016 -1.8920
H -3.5361 -0.4589 0.0448
H 2.8548 2.1383 3.0638
H -1.1011 0.7776 0.2204
C 0.0213 0.8882 -1.5934
H 0.0062 0.6453 -2.6525
H -2.5410 0.9872 -2.4722
N 3.6669 -0.0074 -0.1473
H -1.6411 -3.9851 0.8031
N 2.1961 2.2262 2.3091
H 0.6773 -2.4438 -0.6980
H 0.7524 -1.1108 0.4616
C 1.1225 1.4764 -1.1047
H -3.8094 -0.9916 -1.6255
H 0.5840 -2.7715 1.0334
C -3.1121 -0.4881 -0.9599
H 4.3925 -0.7017 -0.1596
C -1.2331 -1.9454 0.1840
C -1.6515 -0.9906 -0.9165
C 2.3802 1.5852 1.1179
H -1.5837 -1.5222 1.1322
H 0.7259 3.5295 3.1207
H 1.9469 1.6663 -1.7843
H -0.4425 3.2221 0.6894
C -1.8927 -3.3049 -0.0107
C 0.4673 2.7650 1.0388
C -1.1879 0.4912 -0.8288

Harmonic vibrations (cm^-1): 19, 28, 53, 73, 82, 101, 133, 164, 174, 204, 221, 235, 256, 275, 295, 326, 378, 391, 404, 424, 464, 503, 525, 542, 581, 608, 613, 653, 666, 687, 750, 754, 766, 792, 815, 850, 873, 896, 921, 928, 936, 956, 968, 986, 1006, 1018, 1052, 1084, 1090, 1103, 1107, 1109, 1155, 1163, 1175, 1206, 1220, 1237, 1246, 1258, 1262, 1268, 1277, 1308, 1316, 1346, 1358, 1380, 1402, 1402, 1418, 1437, 1461, 1486, 1486, 1493, 1497, 1506, 1510, 1515, 1523, 1584, 1631, 1694, 1733, 2999, 3014, 3020, 3025, 3053, 3056, 3071, 3092, 3098, 3107, 3109, 3112, 3122, 3125, 3146, 3248, 3274, 3578, 3650, 3714
Zero-point energy: 200.7 kcal/mol
Entropy at 298.15 K (vibrations below 60 cm^-1 counted as 60): 553.0 J/(mol K)
Rotational constants (GHz): 0.711, 0.288, 0.247